## Reaction enthalpies from bond strengths, calculated (isolated molecules, 298.15 K, bond dissociation enthalpies in kJ/mol, machine-learned potential, ±2 kJ/mol)

CC(Br)CBr + bromine (BrBr) → hydrogen bromide (Br) + CC(Br)C(Br)Br: ΔH -26.6 kJ/mol
  broken: H-C in CC(Br)CBr 408.6, Br-Br in bromine (BrBr) 192.5
  formed: H-Br in hydrogen bromide (Br) 364.7, C-Br in CC(Br)C(Br)Br 263.0

CN=CCc1ccco1 + methane (C) → 2-methylfuran (Cc1ccco1) + CC=NC: ΔH 4.7 kJ/mol
  broken: C-C in CN=CCc1ccco1 419.7, C-H in methane (C) 438.0
  formed: C-C in 2-methylfuran (Cc1ccco1) 472.5, C-H in CC=NC 380.5

CNC(N)=S + hydrogen ([H][H]) → methane (C) + NC(N)=S: ΔH -75.2 kJ/mol
  broken: C-N in CNC(N)=S 330.3, H-H in hydrogen ([H][H]) 435.4
  formed: C-H in methane (C) 438.0, N-H in NC(N)=S 402.9

CON1CCN(O)CC1 + hydrogen bromide (Br) → ON1CCN(Br)CC1 + methanol (CO): ΔH -41.6 kJ/mol
  broken: N-O in CON1CCN(O)CC1 230.1, Br-H in hydrogen bromide (Br) 364.7
  formed: N-Br in ON1CCN(Br)CC1 198.3, O-H in methanol (CO) 438.1